## Conformers of C=C(/C=C/NC(C)=O)C(F)F (computed, gas phase, atoms numbered as in the SMILES, hydrogens last, machine-learned potential, ±0.1 kcal/mol)

conformer	shape	energy above the lowest (kcal/mol)
1	C1-C2-C3-C4 -180°; C3-C4-N5-C6 180°; C4-N5-C6-C7 -178°; C1-C2-C9-F10 -121°	0.00
2	C1-C2-C3-C4 -180°; C3-C4-N5-C6 180°; C4-N5-C6-C7 0°; C1-C2-C9-F10 121°	0.07
3	C1-C2-C3-C4 -31°; C3-C4-N5-C6 178°; C4-N5-C6-C7 178°; C1-C2-C9-F10 122°	0.61
4	C1-C2-C3-C4 -179°; C3-C4-N5-C6 1°; C4-N5-C6-C7 179°; C1-C2-C9-F10 121°	0.71
5	C1-C2-C3-C4 175°; C3-C4-N5-C6 177°; C4-N5-C6-C7 1°; C1-C2-C9-F10 -1°	1.13